# Reaction enthalpies from bond strengths, calculated (isolated molecules, 298.15 K, bond dissociation enthalpies in kcal/mol, ±0.6 kcal/mol)

C=CC(N)C(=O)OCNC(C)=O + hydrogen sulfide, S -> C=CS + CC(=O)NCOC(=O)CN; broken C-C in C=CC(N)C(=O)OCNC(C)=O 80.0, S-H in hydrogen sulfide, S 90.9; formed C-S in C=CS 86.2, C-H in CC(=O)NCOC(=O)CN 79.1; ΔH 170.9 - 165.3 = 5.6 kcal/mol

C=CC(N)C(=O)OCOC + chlorine, ClCl -> COCOC(=O)C(N)Cl + vinyl chloride, C=CCl; broken C-C in C=CC(N)C(=O)OCOC 80.8, Cl-Cl in chlorine, ClCl 57.8; formed C-Cl in COCOC(=O)C(N)Cl 67.0, C-Cl in vinyl chloride, C=CCl 94.6; ΔH 138.6 - 161.6 = -23.0 kcal/mol

C=CC(N)C(=O)OCOC(C)=O + methane, C -> CC(=O)OCOC(C)=O + C=CCN; broken C-C in C=CC(N)C(=O)OCOC(C)=O 71.1, C-H in methane, C 104.7; formed C-C in CC(=O)OCOC(C)=O 94.7, C-H in C=CCN 77.4; ΔH 175.8 - 172.1 = 3.7 kcal/mol

C=CC(N)C(=O)OC[N+](=O)[O-] + hydrogen chloride, Cl -> C=CC(N)(Cl)C(=O)OC[N+](=O)[O-] + hydrogen, [H][H]; broken C-H in C=CC(N)C(=O)OC[N+](=O)[O-] 69.3, Cl-H in hydrogen chloride, Cl 103.0; formed C-Cl in C=CC(N)(Cl)C(=O)OC[N+](=O)[O-] 54.5, H-H in hydrogen, [H][H] 104.1; ΔH 172.3 - 158.6 = 13.7 kcal/mol